## Tautomeric equilibria, calculated (isolated molecules, 298.15 K, from a machine-learned potential, ±0.4 kcal/mol)

{"tautomer_a": "CC(=O)OCC(N)O", "tautomer_b": "C=C(O)OCC(N)O", "delta_h_a_to_b_kcal_per_mol": 26.5, "delta_g_a_to_b_kcal_per_mol": 26.8}